Vibrations (calculated, isolated molecules, harmonic)

COC(=O)c1nc(Cl)co1, C5H4ClNO3:

Harmonic vibrations (cm^-1): 49, 100, 116, 150, 188, 279, 308, 339, 365, 483, 568, 633, 676, 780, 800, 827, 969, 982, 1012, 1151, 1185, 1186, 1214, 1244, 1292, 1396, 1481, 1498, 1506, 1557, 1590, 1802, 3070, 3154, 3191, 3312
Zero-point energy: 242 kJ/mol
Entropy at 298.15 K (vibrations below 60 cm^-1 counted as 60): 400.9 J/(mol K)
Rotational constants (GHz): 3.137, 0.582, 0.492

C=CC[C@H]1C=C1C(N)=O, C7H9NO:

Harmonic vibrations (cm^-1): 54, 76, 88, 126, 193, 229, 342, 368, 407, 433, 452, 563, 606, 650, 690, 710, 809, 910, 933, 940, 943, 1004, 1030, 1030, 1073, 1114, 1141, 1216, 1256, 1304, 1328, 1347, 1407, 1458, 1486, 1628, 1688, 1755, 1808, 3025, 3070, 3085, 3136, 3145, 3232, 3287, 3575, 3721
Zero-point energy: 382 kJ/mol
Entropy at 298.15 K (vibrations below 60 cm^-1 counted as 60): 405.8 J/(mol K)
Rotational constants (GHz): 2.490, 1.179, 0.850

Nc1nsc(NB(O)O)n1, C2H5BN4O2S:

Harmonic vibrations (cm^-1): 77, 90, 142, 237, 288, 294, 322, 370, 443, 488, 496, 540, 561, 607, 632, 669, 671, 746, 775, 829, 841, 876, 1026, 1076, 1135, 1162, 1208, 1370, 1438, 1467, 1526, 1569, 1598, 1656, 3594, 3618, 3635, 3711, 3885
Zero-point energy: 273 kJ/mol
Entropy at 298.15 K (vibrations below 60 cm^-1 counted as 60): 397.7 J/(mol K)
Rotational constants (GHz): 2.310, 0.737, 0.559

CC(=O)C[C@H](O)/C=C/C(=O)Oc1ccccc1, C13H14O4:

Harmonic vibrations (cm^-1): 14, 22, 37, 43, 59, 72, 100, 107, 147, 170, 196, 245, 274, 301, 332, 397, 415, 418, 458, 501, 509, 552, 580, 585, 623, 644, 700, 712, 743, 800, 836, 837, 841, 852, 886, 921, 936, 979, 981, 992, 1002, 1008, 1020, 1025, 1044, 1094, 1096, 1155, 1172, 1178, 1185, 1196, 1238, 1240, 1249, 1301, 1322, 1334, 1348, 1355, 1385, 1404, 1436, 1454, 1473, 1486, 1491, 1530, 1645, 1649, 1717, 1762, 1795, 2990, 3035, 3047, 3080, 3118, 3166, 3167, 3187, 3196, 3206, 3213, 3217, 3231, 3786
Zero-point energy: 647 kJ/mol
Entropy at 298.15 K (vibrations below 60 cm^-1 counted as 60): 556.5 J/(mol K)
Rotational constants (GHz): 1.908, 0.134, 0.133

CC(=O)C[C@H](O)/C=C\C(=O)Oc1ccccc1, C13H14O4:

Harmonic vibrations (cm^-1): 18, 27, 36, 52, 65, 89, 116, 121, 163, 181, 220, 271, 292, 330, 357, 400, 416, 418, 454, 485, 510, 523, 577, 615, 622, 646, 700, 703, 744, 796, 821, 833, 841, 845, 867, 910, 940, 972, 982, 990, 1003, 1013, 1021, 1044, 1061, 1095, 1096, 1120, 1172, 1181, 1191, 1198, 1218, 1235, 1248, 1286, 1323, 1345, 1349, 1375, 1398, 1414, 1436, 1465, 1473, 1485, 1491, 1530, 1644, 1649, 1695, 1760, 1781, 3035, 3045, 3056, 3102, 3117, 3166, 3170, 3188, 3196, 3206, 3212, 3214, 3220, 3770
Zero-point energy: 649 kJ/mol
Entropy at 298.15 K (vibrations below 60 cm^-1 counted as 60): 548.0 J/(mol K)
Rotational constants (GHz): 0.917, 0.201, 0.182

C[C@]1(CS[C@H]2C[C@H](/C=N\O)CN2C(=O)O)CCNC1, C12H21N3O3S:

Harmonic vibrations (cm^-1): 23, 24, 38, 47, 58, 64, 88, 94, 125, 150, 166, 189, 212, 253, 272, 290, 311, 342, 349, 362, 392, 413, 419, 426, 456, 542, 544, 584, 595, 609, 614, 665, 709, 730, 762, 777, 784, 847, 855, 859, 870, 885, 898, 934, 940, 952, 967, 977, 991, 1000, 1038, 1054, 1059, 1092, 1105, 1118, 1138, 1146, 1166, 1179, 1192, 1213, 1220, 1237, 1252, 1261, 1276, 1287, 1293, 1294, 1304, 1318, 1327, 1334, 1346, 1350, 1357, 1378, 1394, 1402, 1409, 1442, 1458, 1480, 1495, 1496, 1503, 1508, 1521, 1528, 1529, 1705, 1779, 2933, 2950, 3028, 3045, 3050, 3059, 3068, 3079, 3093, 3096, 3104, 3110, 3117, 3119, 3122, 3131, 3134, 3172, 3537, 3810, 3843
Zero-point energy: 891 kJ/mol
Entropy at 298.15 K (vibrations below 60 cm^-1 counted as 60): 606.8 J/(mol K)
Rotational constants (GHz): 0.679, 0.169, 0.149